**Enthalpies of isomers, calculated (gas phase, 298.15 K, machine-learned potential, ±0.2 kcal/mol)**

**C11H17N3O3S**

isomer	ΔH relative to the lowest isomer listed (kcal/mol)
CS(=O)(=O)[C@H]1CCCC[C@H]1CC(=O)c1nc[nH]n1	0.0
CS(=O)(=O)[C@H]1CCCC[C@@H]1CC(=O)c1nc[nH]n1	0.5

**C5H7ClF3NO2**

isomer	ΔH relative to the lowest isomer listed (kcal/mol)
CO[C@]1(OC(F)(F)F)CN[C@H]1Cl	0.3
CO[C@]1(OC(F)(F)F)CN[C@@H]1Cl	0.0

**C5H13NOSi**

isomer	ΔH relative to the lowest isomer listed (kcal/mol)
C[Si](C)(C)[C@H]1C[N@@]1O	0.0
C[Si](C)(C)[C@H]1C[N@]1O	0.0